Calculated deprotonation enthalpies (isolated molecules, 298.15 K, machine-learned potential, ±2 kJ/mol)

CN(C)C(O)c1ccccc1:

ion formed: atom, deprotonation enthalpy (kJ/mol)
- CN(C)C([O-])c1ccccc1: O, 1514

N#CCCl:

- N#C[CH-]Cl: C, 1508

NC(=O)C(N)C(=O)NCCO:

- NC(=O)C(N)C(=O)[N-]CCO: N, 1426
- [NH-]C(=O)C(N)C(=O)NCCO: N, 1429
- NC(=O)[C-](N)C(=O)NCCO: C, 1434
- NC(=O)C(N)C(=O)NCC[O-]: O, 1540

CC(=O)NCC=O:

- CC(=O)N[CH-]C=O: C, 1467
- CC(=O)[N-]CC=O: N, 1473
- [CH2-]C(=O)NCC=O: C, 1546